Bond strengths, calculated (gas phase, 298.15 K, ±2 kJ/mol):

NC(O)C(=O)NCC(=O)O

| bond | radicals formed | bond dissociation enthalpy (kJ/mol) |
| --- | --- | --- |
| C-N | [NH2] + O=C(O)CNC(=O)[CH]O | 336 |
| C-H | NC(O)C(=O)N[CH]C(=O)O + [H] | 353 |
| C-H | N[C](O)C(=O)NCC(=O)O + [H] | 353 |
| C-C | [CH2]NC(=O)C(N)O + O=[C]O | 356 |
| C-C | N[CH]O + O=[C]NCC(=O)O | 367 |
| C-O | N[CH]C(=O)NCC(=O)O + [OH] | 373 |
| C-N | [NH]C(=O)C(N)O + [CH2]C(=O)O | 399 |
| N-H | [NH]C(O)C(=O)NCC(=O)O + [H] | 428 |
| C-N | NC(O)[C]=O + [NH]CC(=O)O | 430 |
| O-H | NC([O])C(=O)NCC(=O)O + [H] | 453 |
| C-O | NC(O)C(=O)NC[C]=O + [OH] | 459 |
| O-H | NC(O)C(=O)NCC([O])=O + [H] | 464 |
| N-H | NC(O)C(=O)[N]CC(=O)O + [H] | 467 |

NC(O)C(=O)NCC(F)(F)F

| bond | radicals formed | bond dissociation enthalpy (kJ/mol) |
| --- | --- | --- |
| C-N | [NH2] + O=C([CH]O)NCC(F)(F)F | 335 |
| C-H | N[C](O)C(=O)NCC(F)(F)F + [H] | 354 |
| C-C | N[CH]O + O=[C]NCC(F)(F)F | 371 |
| C-O | N[CH]C(=O)NCC(F)(F)F + [OH] | 375 |
| C-C | [CH2]NC(=O)C(N)O + F[C](F)F | 386 |
| C-H | NC(O)C(=O)N[CH]C(F)(F)F + [H] | 397 |
| C-N | [NH]C(=O)C(N)O + [CH2]C(F)(F)F | 422 |
| N-H | [NH]C(O)C(=O)NCC(F)(F)F + [H] | 430 |
| C-N | NC(O)[C]=O + [NH]CC(F)(F)F | 434 |
| O-H | NC([O])C(=O)NCC(F)(F)F + [H] | 456 |
| N-H | NC(O)C(=O)[N]CC(F)(F)F + [H] | 472 |
| C-F | NC(O)C(=O)NC[C](F)F + [F] | 535 |